Electron affinities of radicals (computed, isolated molecules, 298.15 K, from a machine-learned potential, ±0.4 kcal/mol)

radical          anion             electron affinity (kcal/mol)
C=CO[CH]C(N)=O   C=CO[CH-]C(N)=O   33.0
C=COCC([NH])=O   C=COCC([NH-])=O   72.2
O=C[C]1C=C(F)C1  O=C[C-]1C=C(F)C1  37.8